## Reaction enthalpies from bond strengths (computed, gas phase, 298.15 K, bond dissociation enthalpies in kcal/mol, ±0.5 kcal/mol)

CN(C)C1CCN(C=O)C1 + O -> CN(C)C1CCN(C(=O)O)C1 + [H][H]; broken C-H in CN(C)C1CCN(C=O)C1 93.9, O-H in O 118.6; formed C-O in CN(C)C1CCN(C(=O)O)C1 109.0, H-H in [H][H] 104.1; ΔH 212.5 - 213.1 = -0.6 kcal/mol